Vibrations, calculated (isolated molecules, harmonic):

Fc1cccc(NCC2CC2)c1, C10H12FN

Frequencies (harmonic, cm-1): 46, 52, 101, 134, 223, 233, 246, 312, 390, 391, 456, 478, 523, 551, 612, 621, 694, 761, 776, 786, 830, 845, 849, 869, 928, 956, 978, 995, 1016, 1040, 1053, 1081, 1087, 1142, 1144, 1171, 1189, 1204, 1209, 1225, 1274, 1288, 1318, 1362, 1366, 1435, 1474, 1476, 1514, 1518, 1525, 1548, 1644, 1669, 2965, 3058, 3142, 3151, 3172, 3178, 3199, 3225, 3227, 3231, 3245, 3596
Zero-point energy: 526.3 kJ/mol
Entropy at 298.15 K (vibrations below 60 cm^-1 counted as 60): 431.5 J/(mol K)
Rotational constants (GHz): 2.230, 0.416, 0.362

Nc1ccc(/C=C\C=C/C(F)(F)F)cc1, C11H10F3N

Frequencies (harmonic, cm-1): 27, 32, 40, 91, 102, 150, 204, 281, 288, 297, 301, 380, 416, 425, 429, 492, 514, 523, 561, 602, 617, 641, 667, 720, 751, 756, 791, 805, 832, 842, 847, 867, 961, 976, 989, 1016, 1032, 1053, 1092, 1147, 1167, 1172, 1200, 1227, 1242, 1276, 1294, 1313, 1337, 1358, 1405, 1461, 1482, 1557, 1619, 1644, 1656, 1673, 1692, 3152, 3170, 3172, 3178, 3186, 3194, 3197, 3220, 3571, 3675
Zero-point energy: 496.7 kJ/mol
Entropy at 298.15 K (vibrations below 60 cm^-1 counted as 60): 487.2 J/(mol K)
Rotational constants (GHz): 1.895, 0.207, 0.195

FCCC=C=Cc1ccc(F)cc1, C11H10F2

Frequencies (harmonic, cm-1): 22, 32, 61, 100, 126, 148, 228, 290, 295, 367, 407, 420, 423, 495, 520, 552, 597, 644, 716, 775, 779, 825, 829, 856, 861, 900, 909, 958, 978, 1033, 1049, 1082, 1107, 1112, 1138, 1176, 1220, 1230, 1266, 1271, 1297, 1319, 1335, 1370, 1420, 1431, 1472, 1478, 1521, 1552, 1641, 1657, 2013, 3047, 3058, 3101, 3117, 3145, 3151, 3183, 3186, 3215, 3217
Zero-point energy: 470.9 kJ/mol
Entropy at 298.15 K (vibrations below 60 cm^-1 counted as 60): 460.7 J/(mol K)
Rotational constants (GHz): 1.808, 0.291, 0.259

CC(C)[C@@H](CC=O)CN(C)C, C9H19NO

Frequencies (harmonic, cm-1): 54, 80, 88, 113, 135, 170, 199, 238, 242, 247, 258, 267, 278, 335, 388, 412, 429, 451, 495, 553, 604, 808, 858, 875, 892, 930, 962, 972, 994, 1006, 1046, 1070, 1083, 1104, 1121, 1135, 1174, 1184, 1206, 1221, 1258, 1288, 1306, 1331, 1338, 1361, 1379, 1394, 1408, 1418, 1424, 1428, 1447, 1469, 1475, 1494, 1495, 1496, 1505, 1507, 1511, 1516, 1518, 1518, 1762, 2944, 2952, 2957, 2959, 3013, 3028, 3031, 3035, 3044, 3066, 3076, 3088, 3092, 3104, 3108, 3109, 3115, 3123, 3143
Zero-point energy: 716.0 kJ/mol
Entropy at 298.15 K (vibrations below 60 cm^-1 counted as 60): 473.8 J/(mol K)
Rotational constants (GHz): 1.302, 0.781, 0.629

C[C@@]1(C(F)F)[C@@H](N)CCCN[C@@H]1COC(=O)O, C10H18F2N2O3

Frequencies (harmonic, cm-1): 40, 46, 69, 80, 88, 130, 171, 176, 198, 228, 240, 280, 282, 288, 320, 324, 355, 366, 380, 395, 422, 474, 506, 538, 550, 560, 570, 644, 666, 709, 784, 798, 808, 845, 850, 893, 908, 917, 961, 964, 983, 995, 1056, 1079, 1083, 1095, 1108, 1118, 1124, 1147, 1174, 1185, 1194, 1219, 1225, 1251, 1262, 1300, 1306, 1334, 1342, 1355, 1388, 1389, 1395, 1401, 1405, 1407, 1419, 1434, 1441, 1450, 1487, 1490, 1492, 1497, 1506, 1512, 1528, 1665, 1817, 2949, 2971, 3000, 3030, 3037, 3066, 3074, 3079, 3084, 3102, 3111, 3141, 3158, 3186, 3512, 3535, 3599, 3818
Zero-point energy: 779.6 kJ/mol
Entropy at 298.15 K (vibrations below 60 cm^-1 counted as 60): 541.7 J/(mol K)
Rotational constants (GHz): 0.656, 0.342, 0.276

C[C@@]1(C(F)F)[C@H](COC(=O)O)NCCC[C@@H]1N, C10H18F2N2O3

Frequencies (harmonic, cm-1): 32, 50, 64, 93, 119, 152, 167, 196, 207, 212, 224, 259, 278, 294, 307, 309, 347, 369, 397, 427, 443, 504, 520, 537, 557, 562, 583, 628, 682, 700, 771, 804, 818, 829, 862, 878, 900, 928, 945, 972, 989, 995, 1035, 1078, 1085, 1100, 1118, 1123, 1134, 1151, 1171, 1181, 1200, 1222, 1225, 1230, 1261, 1279, 1295, 1328, 1348, 1362, 1380, 1389, 1397, 1401, 1407, 1409, 1418, 1427, 1438, 1453, 1488, 1497, 1502, 1504, 1510, 1517, 1524, 1663, 1825, 2961, 2978, 3036, 3048, 3050, 3058, 3080, 3082, 3086, 3104, 3113, 3127, 3133, 3158, 3511, 3535, 3609, 3820
Zero-point energy: 780.4 kJ/mol
Entropy at 298.15 K (vibrations below 60 cm^-1 counted as 60): 537.8 J/(mol K)
Rotational constants (GHz): 0.661, 0.326, 0.246